# Isomers, computed (gas phase, 298.15 K)

## C10H9NO4 (±0.2 kcal/mol)

| isomer | enthalpy above the lowest of these (kcal/mol) |
| --- | --- |
| CC(=O)O/C=C/c1ccc([N+](=O)[O-])cc1 | 0.1 |
| CC(=O)O/C=C\c1ccc([N+](=O)[O-])cc1 | 0.0 |

## C14H12N4O5 (±0.3 kcal/mol)

| isomer | enthalpy above the lowest of these (kcal/mol) |
| --- | --- |
| CO[C@@H](C)Oc1nonc1C(=O)c1cccc(/C=N\O)c1C#N | 2.8 |
| CO[C@@H](C)Oc1nonc1C(=O)c1cccc(/C=N/O)c1C#N | 0.0 |

## C8H7NO3 (±0.2 kcal/mol)

| isomer | enthalpy above the lowest of these (kcal/mol) |
| --- | --- |
| O=C/C=N\C(=O)Cc1ccco1 | 1.4 |
| O=C/C=N/C(=O)Cc1ccco1 | 0.0 |

## C9H10FNO (±0.5 kcal/mol)

| isomer | enthalpy above the lowest of these (kcal/mol) |
| --- | --- |
| C[C@@H](Cc1ccc(F)cc1)N=O | 41.2 |
| CO[C@@H]1N[C@H]1c1ccc(F)cc1 | 27.9 |
| O/N=C(\CCF)c1ccccc1 | 26.3 |
| COCC(=N)c1ccc(F)cc1 | 12.0 |
| COc1ccc(/C=N/CF)cc1 | 10.6 |
| N=C(CO)Cc1ccc(F)cc1 | 0.0 |

## C5H5N (±0.3 kcal/mol)

| isomer | enthalpy above the lowest of these (kcal/mol) |
| --- | --- |
| N#CCC1=CC1 | 25.6 |
| N#CCC1C=C1 | 25.0 |
| C[C@@H]1C=C1C#N | 24.3 |
| N#C[C@H]1[C@H]2C[C@@H]12 | 18.0 |
| N#CC1=CCC1 | 0.0 |

## C6H11BO2S (±0.2 kcal/mol)

| isomer | enthalpy above the lowest of these (kcal/mol) |
| --- | --- |
| C=C[C@@H](S/C=C/C)B(O)O | 0.4 |
| C=C[C@@H](S/C=C\C)B(O)O | 0.0 |

## C10H7N3O3 (±0.7 kcal/mol)

| isomer | enthalpy above the lowest of these (kcal/mol) |
| --- | --- |
| N#C/C=N\C(=O)Cc1ccc([N+](=O)[O-])cc1 | 55.5 |
| N#Cc1ccc([C@@H]2NC(=O)[C@H]2[N+](=O)[O-])cc1 | 47.8 |
| N#C[C@@H]1C(=O)N[C@H]1c1ccc([N+](=O)[O-])cc1 | 47.5 |
| O=[N+]([O-])c1ccc(-c2nccc(O)n2)cc1 | 21.2 |
| O=C(O)c1cc2ccc(/C=N/O)cc2nn1 | 11.7 |
| O=C(O)c1cncc2c(/C=N/O)cncc12 | 0.0 |

## C5H7NO3 (±0.19 kcal/mol)

| isomer | enthalpy above the lowest of these (kcal/mol) |
| --- | --- |
| O=[N+]([O-])C/C=C\[C@@H]1CO1 | 1.4 |
| O=[N+]([O-])C/C=C/[C@@H]1CO1 | 0.0 |